## Proton affinities (computed, isolated molecules, 298.15 K, ±1.8 kJ/mol)

### O=C(O)COCCl

ion formed	atom	proton affinity (kJ/mol)
OC(=[OH+])COCCl	O	802
O=C(O)C[OH+]CCl	O	773
O=C([OH2+])COCCl	O	722

### O=C(O)COCF

ion formed	atom	proton affinity (kJ/mol)
OC(=[OH+])COCF	O	807
O=C(O)C[OH+]CF	O	770
O=C([OH2+])COCF	O	726

### O=C(O)COCO

ion formed	atom	proton affinity (kJ/mol)
OCOCC(O)=[OH+]	O	846
O=C(O)C[OH+]CO	O	804

### O=CCOCC(F)(F)F

ion formed	atom	proton affinity (kJ/mol)
[OH+]=CCOCC(F)(F)F	O	787
O=CC[OH+]CC(F)(F)F	O	766

### O=CCOCF

ion formed	atom	proton affinity (kJ/mol)
O=CC[OH+]CF	O	768
[OH+]=CCOCF	O	765

### O=CCOCO

ion formed	atom	proton affinity (kJ/mol)
O=CCOC[OH2+]	O	833
OCOCC=[OH+]	O	833
O=CC[OH+]CO	O	803